# Computed bond dissociation enthalpies (isolated molecules, 298.15 K, some bonds left out, from a machine-learned potential, ±2 kJ/mol)

## COc1ccc(NC(C)=O)o1

bond: radicals formed, bond dissociation enthalpy (kJ/mol)
C-O: [CH3] + CC(=O)Nc1ccc([O])o1, 165
C-O: C[O] + CC(=O)Nc1cc[c]o1, 456
C-N: COc1cc[c]o1 + CC([NH])=O, 491
C-N: COc1ccc([NH])o1 + C[C]=O, 284
C-C: COc1ccc(N[C]=O)o1 + [CH3], 373
C-H: [CH2]Oc1ccc(NC(C)=O)o1 + [H], 414
C-H: COc1[c]cc(NC(C)=O)o1 + [H], 505
C-H: COc1c[c]c(NC(C)=O)o1 + [H], 508
N-H: COc1ccc([N]C(C)=O)o1 + [H], 337
C-H: [CH2]C(=O)Nc1ccc(OC)o1 + [H], 407

## CC(=O)Nc1cnccc1Cc1ccccc1

C-C: [CH3] + O=[C]Nc1cnccc1Cc1ccccc1, 371
C-N: C[C]=O + [NH]c1cnccc1Cc1ccccc1, 344
C-N: CC([NH])=O + [c]1cnccc1Cc1ccccc1, 462
C-C: CC(=O)Nc1[c]ccnc1 + [CH2]c1ccccc1, 385
C-C: [CH2]c1ccncc1NC(C)=O + [c]1ccccc1, 392
C-H: [CH2]C(=O)Nc1cnccc1Cc1ccccc1 + [H], 410
N-H: CC(=O)[N]c1cnccc1Cc1ccccc1 + [H], 403
C-H: CC(=O)Nc1[c]nccc1Cc1ccccc1 + [H], 448
C-H: CC(=O)Nc1cn[c]cc1Cc1ccccc1 + [H], 451
C-H: CC(=O)Nc1cnc[c]c1Cc1ccccc1 + [H], 472
C-H: CC(=O)Nc1cnccc1[CH]c1ccccc1 + [H], 357
C-H: CC(=O)Nc1cnccc1Cc1[c]cccc1 + [H], 471
C-H: CC(=O)Nc1cnccc1Cc1c[c]ccc1 + [H], 472
C-H: CC(=O)Nc1cnccc1Cc1cc[c]cc1 + [H], 473

## CC(C)CC(C)C(F)(F)F

C-C: [CH3] + C[CH]CC(C)C(F)(F)F, 368
C-C: C[CH]C + [CH2]C(C)C(F)(F)F, 369
C-C: [CH2]C(C)C + C[CH]C(F)(F)F, 376
C-C: CC(C)C[CH]C(F)(F)F + [CH3], 379
C-C: C[CH]CC(C)C + F[C](F)F, 417
C-F: CC(C)CC(C)[C](F)F + [F], 534
C-H: [CH2]C(C)CC(C)C(F)(F)F + [H], 427
C-H: C[C](C)CC(C)C(F)(F)F + [H], 405
C-H: CC(C)[CH]C(C)C(F)(F)F + [H], 418
C-H: C[C](CC(C)C)C(F)(F)F + [H], 412
C-H: [CH2]C(CC(C)C)C(F)(F)F + [H], 429

## C=C(C)NC(C(C)=O)C(=O)O

C-C: C=[C]NC(C(C)=O)C(=O)O + [CH3], 429
C-N: C=[C]C + CC(=O)C([NH])C(=O)O, 420
C-N: C=C(C)[NH] + CC(=O)[CH]C(=O)O, 277
C-C: C=C(C)N[CH]C(=O)O + C[C]=O, 263
C-C: C=C(C)NC([C]=O)C(=O)O + [CH3], 374
C-C: C=C(C)N[CH]C(C)=O + O=[C]O, 286
C-O: C=C(C)NC([C]=O)C(C)=O + [OH], 463
C-H: [CH]=C(C)NC(C(C)=O)C(=O)O + [H], 473
C-H: [CH2]C(=C)NC(C(C)=O)C(=O)O + [H], 380
N-H: C=C(C)[N]C(C(C)=O)C(=O)O + [H], 377
C-H: C=C(C)N[C](C(C)=O)C(=O)O + [H], 319
C-H: [CH2]C(=O)C(NC(=C)C)C(=O)O + [H], 399

## CC(CO)(OC(F)(F)F)n1nnnc1C#CC1CCCC1

C-C: [CH3] + OC[C](OC(F)(F)F)n1nnnc1C#CC1CCCC1, 377
C-C: C[C](OC(F)(F)F)n1nnnc1C#CC1CCCC1 + [CH2]O, 359
C-O: [CH2]C(C)(OC(F)(F)F)n1nnnc1C#CC1CCCC1 + [OH], 408
C-O: C[C](CO)n1nnnc1C#CC1CCCC1 + [O]C(F)(F)F, 389
C-O: CC([O])(CO)n1nnnc1C#CC1CCCC1 + F[C](F)F, 414
C-F: CC(CO)(O[C](F)F)n1nnnc1C#CC1CCCC1 + [F], 526
C-N: C[C](CO)OC(F)(F)F + C(#CC1CCCC1)C1=NN=N[N]1, 376
C-C: CC(CO)(OC(F)(F)F)n1[c]nnn1 + [C]#CC1CCCC1, 620
C-C: [C]#Cc1nnnn1C(C)(CO)OC(F)(F)F + [CH]1CCCC1, 528
C-H: [CH2]C(CO)(OC(F)(F)F)n1nnnc1C#CC1CCCC1 + [H], 436
C-H: CC([CH]O)(OC(F)(F)F)n1nnnc1C#CC1CCCC1 + [H], 407
O-H: CC(C[O])(OC(F)(F)F)n1nnnc1C#CC1CCCC1 + [H], 460
C-H: CC(CO)(OC(F)(F)F)n1nnnc1C#C[C]1CCCC1 + [H], 347
C-H: CC(CO)(OC(F)(F)F)n1nnnc1C#CC1[CH]CCC1 + [H], 408
C-H: CC(CO)(OC(F)(F)F)n1nnnc1C#CC1C[CH]CC1 + [H], 404

## COC(=O)CS(=O)(=O)NCC(C)=O

C-O: [CH3] + CC(=O)CNS(=O)(=O)CC([O])=O, 376
C-O: C[O] + CC(=O)CNS(=O)(=O)C[C]=O, 423
C-C: CO[C]=O + [CH2]S(=O)(=O)NCC(C)=O, 393
C-S: [CH2]C(=O)OC + CC(=O)CN[S](=O)=O, 288
N-S: COC(=O)C[S](=O)=O + CC(=O)C[NH], 325
C-N: COC(=O)CS([NH])(=O)=O + [CH2]C(C)=O, 362
C-C: [CH2]NS(=O)(=O)CC(=O)OC + C[C]=O, 332
C-C: COC(=O)CS(=O)(=O)NC[C]=O + [CH3], 361
C-H: [CH2]OC(=O)CS(=O)(=O)NCC(C)=O + [H], 417
C-H: COC(=O)[CH]S(=O)(=O)NCC(C)=O + [H], 411
N-H: COC(=O)CS(=O)(=O)[N]CC(C)=O + [H], 444
C-H: COC(=O)CS(=O)(=O)N[CH]C(C)=O + [H], 353
C-H: [CH2]C(=O)CNS(=O)(=O)CC(=O)OC + [H], 405